Geometry and vibrations, computed (isolated molecules, Å, at the energy minimum)

CON[C@@H]1[C@@H](O)C[C@@H](N)[C@H]2C[C@@H](F)[C@@]21C, C10H19FN2O2:

34
CON[C@@H]1[C@@H](O)C[C@@H](N)[C@H]2C[C@@H](F)[C@@]21C
C -2.4350 0.3095 3.2384
O -2.5309 0.3711 1.8259
N -1.3020 0.9285 1.3197
C -1.0388 0.2577 0.0487
C -0.8503 -1.2596 0.3099
O -2.0832 -1.9509 0.2049
C 0.1169 -1.9516 -0.6552
C 1.5695 -1.3923 -0.6420
N 2.2584 -1.4408 -1.9286
C 1.4544 0.0132 -0.0874
C 2.3377 1.2583 -0.2847
C 1.0325 2.0455 -0.0657
F 0.8711 3.2289 -0.7589
C 0.2382 0.8195 -0.5785
C 0.0726 0.9326 -2.0925
H -1.5790 -0.2929 3.5411
H -3.3598 -0.1483 3.5810
H -2.3427 1.3088 3.6659
H -1.5470 1.8951 1.1114
H -1.8906 0.3681 -0.6329
H -0.4619 -1.3562 1.3313
H -2.7015 -1.4700 0.7645
H -0.2923 -1.8658 -1.6630
H 0.1103 -3.0150 -0.4150
H 2.1734 -1.9889 0.0439
H 2.4601 -2.4007 -2.1755
H 1.6683 -1.0741 -2.6639
H 1.3094 -0.0889 0.9922
H 2.6908 1.3562 -1.3078
H 3.1549 1.4288 0.4101
H 0.8554 2.2488 0.9893
H 1.0077 1.1596 -2.6001
H -0.3452 0.0216 -2.5162
H -0.6216 1.7442 -2.3102

Harmonic vibrations (cm^-1): 43, 70, 102, 129, 144, 160, 204, 213, 232, 240, 245, 276, 283, 302, 334, 346, 401, 421, 449, 462, 468, 525, 532, 556, 587, 658, 661, 770, 814, 860, 880, 891, 933, 940, 960, 993, 1007, 1027, 1058, 1060, 1082, 1094, 1108, 1115, 1123, 1138, 1163, 1166, 1184, 1197, 1214, 1224, 1227, 1260, 1271, 1288, 1298, 1322, 1325, 1336, 1346, 1372, 1390, 1402, 1415, 1433, 1441, 1448, 1457, 1469, 1491, 1494, 1507, 1513, 1518, 1518, 1661, 2985, 3000, 3027, 3027, 3047, 3049, 3055, 3095, 3096, 3099, 3101, 3120, 3139, 3141, 3159, 3429, 3504, 3588, 3790
Zero-point energy: 186.8 kcal/mol
Entropy at 298.15 K (vibrations below 60 cm^-1 counted as 60): 505.0 J/(mol K)
Rotational constants (GHz): 0.769, 0.511, 0.367

CON[C@@H]1[C@@H](O)C[C@@H](N)[C@H]2C[C@@H](F)[C@]21C, C10H19FN2O2:

34
CON[C@@H]1[C@@H](O)C[C@@H](N)[C@H]2C[C@@H](F)[C@]21C
C -1.4758 -3.0017 -2.0234
O -1.6611 -1.8500 -1.2184
N -0.9777 -0.7522 -1.8371
C -0.1292 -0.0616 -0.8637
C 1.0235 -0.9708 -0.4602
O 1.6248 -1.5313 -1.6142
C 2.0734 -0.1589 0.2723
C 1.5193 0.4434 1.5512
N 2.5123 1.3426 2.1371
C 0.2353 1.2143 1.3064
C 0.2242 2.5122 0.4639
C -1.1560 2.0700 -0.0191
F -1.4871 2.3325 -1.3410
C -0.8293 0.6064 0.3387
C -1.9416 -0.1897 0.9928
H -2.0628 -3.7865 -1.5521
H -0.4262 -3.2982 -2.0539
H -1.8381 -2.8320 -3.0377
H -1.7151 -0.1170 -2.1283
H 0.3205 0.7277 -1.4738
H 0.6469 -1.7727 0.1867
H 0.9380 -1.5423 -2.2914
H 2.9276 -0.7994 0.5002
H 2.4319 0.6328 -0.3893
H 1.2640 -0.3903 2.2216
H 3.3859 0.8522 2.2816
H 2.2055 1.6657 3.0462
H -0.2490 1.4126 2.2664
H 0.9548 2.4778 -0.3415
H 0.3033 3.4630 0.9814
H -1.9643 2.4630 0.5978
H -2.7650 -0.3759 0.3065
H -1.5895 -1.1574 1.3470
H -2.3233 0.3717 1.8472

Harmonic vibrations (cm^-1): 46, 76, 102, 114, 141, 168, 188, 207, 227, 241, 263, 265, 290, 309, 324, 337, 393, 428, 438, 472, 481, 511, 524, 589, 604, 623, 720, 775, 793, 848, 873, 900, 919, 935, 962, 985, 1010, 1030, 1058, 1072, 1081, 1095, 1116, 1120, 1134, 1147, 1153, 1176, 1184, 1201, 1216, 1226, 1236, 1242, 1265, 1277, 1292, 1304, 1339, 1346, 1365, 1382, 1393, 1400, 1415, 1427, 1439, 1445, 1465, 1480, 1495, 1496, 1499, 1501, 1509, 1519, 1656, 2946, 2994, 3024, 3033, 3037, 3040, 3043, 3078, 3088, 3093, 3097, 3109, 3131, 3136, 3154, 3479, 3492, 3579, 3746
Zero-point energy: 186.7 kcal/mol
Entropy at 298.15 K (vibrations below 60 cm^-1 counted as 60): 505.0 J/(mol K)
Rotational constants (GHz): 0.794, 0.521, 0.396

CON[C@@H]1C[C@@H]2CCCC[C@@H]2C[C@H]1NO, C11H22N2O2:

37
CON[C@@H]1C[C@@H]2CCCC[C@@H]2C[C@H]1NO
C -0.6077 0.0836 -3.8594
O 0.4264 0.3946 -2.9454
N 0.9560 -0.8418 -2.4348
C 0.9606 -0.7650 -0.9759
C -0.4354 -0.9730 -0.4086
C -0.3985 -1.0557 1.1187
C -1.7834 -1.2925 1.7239
C -2.6776 -0.0584 1.6527
C -1.9987 1.1393 2.3070
C -0.6430 1.4103 1.6646
C 0.2673 0.1827 1.7388
C 1.6365 0.4370 1.1064
C 1.5600 0.5285 -0.4106
N 2.8538 0.8968 -0.9817
O 3.6919 -0.2792 -1.0223
H -1.3812 -0.5160 -3.3791
H -1.0209 1.0374 -4.1805
H -0.2198 -0.4589 -4.7224
H 1.9242 -0.8352 -2.7452
H 1.5965 -1.5992 -0.6668
H -1.0792 -0.1560 -0.7431
H -0.8506 -1.8973 -0.8156
H 0.2289 -1.9190 1.3693
H -2.2613 -2.1384 1.2247
H -1.6615 -1.5732 2.7745
H -3.6324 -0.2654 2.1382
H -2.9030 0.1798 0.6098
H -1.8566 0.9321 3.3723
H -2.6341 2.0234 2.2374
H -0.7976 1.7080 0.6243
H -0.1479 2.2504 2.1572
H 0.4222 -0.0309 2.8025
H 2.0685 1.3606 1.4970
H 2.3174 -0.3778 1.3686
H 0.9098 1.3581 -0.6960
H 2.7015 1.1069 -1.9634
H 4.4690 0.0032 -0.5375

Harmonic vibrations (cm^-1): 48, 69, 82, 90, 113, 168, 175, 209, 220, 254, 286, 302, 315, 329, 353, 370, 404, 431, 462, 472, 500, 584, 608, 652, 715, 774, 802, 832, 847, 864, 867, 895, 911, 943, 955, 988, 997, 1016, 1027, 1052, 1065, 1075, 1085, 1110, 1113, 1125, 1133, 1152, 1176, 1185, 1192, 1198, 1225, 1239, 1261, 1274, 1287, 1294, 1311, 1320, 1342, 1346, 1348, 1366, 1368, 1378, 1383, 1390, 1400, 1410, 1415, 1418, 1462, 1479, 1487, 1490, 1491, 1495, 1498, 1502, 1505, 1512, 1519, 2994, 3004, 3016, 3019, 3025, 3026, 3027, 3029, 3037, 3046, 3062, 3063, 3070, 3074, 3079, 3079, 3087, 3097, 3132, 3461, 3478, 3847
Zero-point energy: 210.9 kcal/mol
Entropy at 298.15 K (vibrations below 60 cm^-1 counted as 60): 505.2 J/(mol K)
Rotational constants (GHz): 0.849, 0.429, 0.344

CON[C@@H]1C[C@H]2CCCC[C@@H]2C[C@H]1NO, C11H22N2O2:

37
CON[C@@H]1C[C@H]2CCCC[C@@H]2C[C@H]1NO
C 0.1988 -1.3997 -4.3191
O -0.6963 -0.5287 -3.6526
N -1.0674 -1.1570 -2.4103
C -0.4794 -0.4098 -1.2942
C -0.3758 -1.3467 -0.0894
C -0.1807 -0.6035 1.2436
C 0.6081 -1.4640 2.2270
C 0.8781 -0.7443 3.5418
C 1.6030 0.5726 3.2891
C 0.7965 1.4507 2.3411
C 0.4920 0.7531 1.0184
C -0.3783 1.6445 0.1176
C -1.2385 0.8457 -0.8676
N -1.7129 1.5944 -2.0267
O -0.5829 2.1090 -2.7478
H 1.1021 -1.5605 -3.7275
H -0.2763 -2.3591 -4.5180
H 0.4567 -0.9079 -5.2545
H -2.0730 -1.0085 -2.3954
H 0.5189 -0.1190 -1.6247
H 0.4519 -2.0386 -0.2561
H -1.2823 -1.9562 -0.0437
H -1.1641 -0.4029 1.6878
H 0.0772 -2.4033 2.4000
H 1.5651 -1.7262 1.7627
H 1.4626 -1.3820 4.2065
H -0.0702 -0.5408 4.0485
H 1.7812 1.0974 4.2287
H 2.5835 0.3653 2.8498
H 1.3162 2.3919 2.1471
H -0.1539 1.7104 2.8203
H 1.4468 0.5614 0.5129
H 0.2523 2.3243 -0.4566
H -1.0344 2.2561 0.7435
H -2.1599 0.5162 -0.3718
H -2.1760 2.4365 -1.7028
H -0.4889 1.4294 -3.4277

Harmonic vibrations (cm^-1): 40, 60, 85, 92, 136, 165, 188, 202, 225, 251, 271, 296, 321, 336, 339, 383, 441, 445, 460, 512, 527, 546, 575, 604, 674, 768, 798, 853, 855, 876, 877, 880, 910, 939, 962, 973, 996, 1022, 1052, 1065, 1080, 1089, 1100, 1103, 1109, 1131, 1150, 1161, 1169, 1180, 1187, 1198, 1221, 1233, 1259, 1281, 1302, 1308, 1311, 1319, 1331, 1353, 1355, 1358, 1373, 1373, 1384, 1387, 1390, 1401, 1403, 1436, 1466, 1484, 1486, 1488, 1490, 1492, 1495, 1498, 1506, 1517, 1533, 2979, 2993, 2999, 3007, 3009, 3018, 3022, 3023, 3025, 3029, 3060, 3062, 3062, 3075, 3079, 3082, 3092, 3100, 3136, 3470, 3496, 3726
Zero-point energy: 210.8 kcal/mol
Entropy at 298.15 K (vibrations below 60 cm^-1 counted as 60): 504.5 J/(mol K)
Rotational constants (GHz): 1.133, 0.340, 0.289